## Bond dissociation enthalpy by substituent (calculated, isolated molecules, 298.15 K, ±3 kJ/mol)

{"substituent": "formyl", "molecule": "CC(C)(C)CC(=O)Nc1cccc(C=O)c1", "product": "CC(C)(C)CC(=O)Nc1[c]c(C=O)ccc1 + [H]", "bond_dissociation_enthalpy_kj_per_mol": 477.3}
{"substituent": "hydroxymethyl", "molecule": "CC(C)(C)CC(=O)Nc1cccc(CO)c1", "product": "CC(C)(C)CC(=O)Nc1[c]c(CO)ccc1 + [H]", "bond_dissociation_enthalpy_kj_per_mol": 474.5}
{"substituent": "hydroxy", "molecule": "CC(C)(C)CC(=O)Nc1cccc(O)c1", "product": "CC(C)(C)CC(=O)Nc1[c]c(O)ccc1 + [H]", "bond_dissociation_enthalpy_kj_per_mol": 474.4}
{"substituent": "ethyl", "molecule": "CCc1cccc(NC(=O)CC(C)(C)C)c1", "product": "CCc1[c]c(NC(=O)CC(C)(C)C)ccc1 + [H]", "bond_dissociation_enthalpy_kj_per_mol": 472.8}
{"substituent": "carboxy", "molecule": "CC(C)(C)CC(=O)Nc1cccc(C(=O)O)c1", "product": "CC(C)(C)CC(=O)Nc1[c]c(C(=O)O)ccc1 + [H]", "bond_dissociation_enthalpy_kj_per_mol": 478.7}
{"substituent": "trifluoromethyl", "molecule": "CC(C)(C)CC(=O)Nc1cccc(C(F)(F)F)c1", "product": "CC(C)(C)CC(=O)Nc1[c]c(C(F)(F)F)ccc1 + [H]", "bond_dissociation_enthalpy_kj_per_mol": 478.6}
{"substituent": "isopropyl", "molecule": "CC(C)c1cccc(NC(=O)CC(C)(C)C)c1", "product": "CC(C)c1[c]c(NC(=O)CC(C)(C)C)ccc1 + [H]", "bond_dissociation_enthalpy_kj_per_mol": 469.7}
{"substituent": "dimethylamino", "molecule": "CN(C)c1cccc(NC(=O)CC(C)(C)C)c1", "product": "CN(C)c1[c]c(NC(=O)CC(C)(C)C)ccc1 + [H]", "bond_dissociation_enthalpy_kj_per_mol": 465.0}
{"substituent": "acetamido", "molecule": "CC(=O)Nc1cccc(NC(=O)CC(C)(C)C)c1", "product": "CC(=O)Nc1[c]c(NC(=O)CC(C)(C)C)ccc1 + [H]", "bond_dissociation_enthalpy_kj_per_mol": 473.2}
{"substituent": "methoxy", "molecule": "COc1cccc(NC(=O)CC(C)(C)C)c1", "product": "COc1[c]c(NC(=O)CC(C)(C)C)ccc1 + [H]", "bond_dissociation_enthalpy_kj_per_mol": 470.6}
{"substituent": "ethynyl", "molecule": "C#Cc1cccc(NC(=O)CC(C)(C)C)c1", "product": "C#Cc1[c]c(NC(=O)CC(C)(C)C)ccc1 + [H]", "bond_dissociation_enthalpy_kj_per_mol": 478.1}
{"substituent": "H", "molecule": "CC(C)(C)CC(=O)Nc1ccccc1", "product": "CC(C)(C)CC(=O)Nc1[c]cccc1 + [H]", "bond_dissociation_enthalpy_kj_per_mol": 472.3}
{"substituent": "fluoro", "molecule": "CC(C)(C)CC(=O)Nc1cccc(F)c1", "product": "CC(C)(C)CC(=O)Nc1[c]c(F)ccc1 + [H]", "bond_dissociation_enthalpy_kj_per_mol": 485.5}
{"substituent": "carbamoyl", "molecule": "CC(C)(C)CC(=O)Nc1cccc(C(N)=O)c1", "product": "CC(C)(C)CC(=O)Nc1[c]c(C(N)=O)ccc1 + [H]", "bond_dissociation_enthalpy_kj_per_mol": 460.5}
{"substituent": "cyano", "molecule": "CC(C)(C)CC(=O)Nc1cccc(C#N)c1", "product": "CC(C)(C)CC(=O)Nc1[c]c(C#N)ccc1 + [H]", "bond_dissociation_enthalpy_kj_per_mol": 480.2}
{"substituent": "aminomethyl", "molecule": "CC(C)(C)CC(=O)Nc1cccc(CN)c1", "product": "CC(C)(C)CC(=O)Nc1[c]c(CN)ccc1 + [H]", "bond_dissociation_enthalpy_kj_per_mol": 473.9}
{"substituent": "methylthio", "molecule": "CSc1cccc(NC(=O)CC(C)(C)C)c1", "product": "CSc1[c]c(NC(=O)CC(C)(C)C)ccc1 + [H]", "bond_dissociation_enthalpy_kj_per_mol": 468.1}
{"substituent": "vinyl", "molecule": "C=Cc1cccc(NC(=O)CC(C)(C)C)c1", "product": "C=Cc1[c]c(NC(=O)CC(C)(C)C)ccc1 + [H]", "bond_dissociation_enthalpy_kj_per_mol": 470.1}
{"substituent": "methylsulfonyl", "molecule": "CC(C)(C)CC(=O)Nc1cccc(S(C)(=O)=O)c1", "product": "CC(C)(C)CC(=O)Nc1[c]c(S(C)(=O)=O)ccc1 + [H]", "bond_dissociation_enthalpy_kj_per_mol": 476.7}
{"substituent": "nitro", "molecule": "CC(C)(C)CC(=O)Nc1cccc([N+](=O)[O-])c1", "product": "CC(C)(C)CC(=O)Nc1[c]c([N+](=O)[O-])ccc1 + [H]", "bond_dissociation_enthalpy_kj_per_mol": 484.8}
{"substituent": "cyclopropyl", "molecule": "CC(C)(C)CC(=O)Nc1cccc(C2CC2)c1", "product": "CC(C)(C)CC(=O)Nc1[c]c(C2CC2)ccc1 + [H]", "bond_dissociation_enthalpy_kj_per_mol": 467.9}
{"substituent": "chloro", "molecule": "CC(C)(C)CC(=O)Nc1cccc(Cl)c1", "product": "CC(C)(C)CC(=O)Nc1[c]c(Cl)ccc1 + [H]", "bond_dissociation_enthalpy_kj_per_mol": 480.3}
{"substituent": "acetyl", "molecule": "CC(=O)c1cccc(NC(=O)CC(C)(C)C)c1", "product": "CC(=O)c1[c]c(NC(=O)CC(C)(C)C)ccc1 + [H]", "bond_dissociation_enthalpy_kj_per_mol": 469.1}
{"substituent": "acetoxy", "molecule": "CC(=O)Oc1cccc(NC(=O)CC(C)(C)C)c1", "product": "CC(=O)Oc1[c]c(NC(=O)CC(C)(C)C)ccc1 + [H]", "bond_dissociation_enthalpy_kj_per_mol": 473.7}
{"substituent": "amino", "molecule": "CC(C)(C)CC(=O)Nc1cccc(N)c1", "product": "CC(C)(C)CC(=O)Nc1[c]c(N)ccc1 + [H]", "bond_dissociation_enthalpy_kj_per_mol": 475.5}
{"substituent": "mercapto", "molecule": "CC(C)(C)CC(=O)Nc1cccc(S)c1", "product": "CC(C)(C)CC(=O)Nc1[c]c(S)ccc1 + [H]", "bond_dissociation_enthalpy_kj_per_mol": 472.4}
{"substituent": "methyl", "molecule": "Cc1cccc(NC(=O)CC(C)(C)C)c1", "product": "Cc1[c]c(NC(=O)CC(C)(C)C)ccc1 + [H]", "bond_dissociation_enthalpy_kj_per_mol": 472.7}
{"substituent": "methoxycarbonyl", "molecule": "COC(=O)c1cccc(NC(=O)CC(C)(C)C)c1", "product": "COC(=O)c1[c]c(NC(=O)CC(C)(C)C)ccc1 + [H]", "bond_dissociation_enthalpy_kj_per_mol": 478.4}
{"substituent": "bromo", "molecule": "CC(C)(C)CC(=O)Nc1cccc(Br)c1", "product": "CC(C)(C)CC(=O)Nc1[c]c(Br)ccc1 + [H]", "bond_dissociation_enthalpy_kj_per_mol": 478.0}
{"substituent": "tert-butyl", "molecule": "CC(C)(C)CC(=O)Nc1cccc(C(C)(C)C)c1", "product": "CC(C)(C)CC(=O)Nc1[c]c(C(C)(C)C)ccc1 + [H]", "bond_dissociation_enthalpy_kj_per_mol": 466.3}